Calculated conformers of CC(C)(C)c1[nH]nnc1C#Cc1ccc(NN)cc1 (gas phase, atoms numbered as in the SMILES, hydrogens last, ±0.1 kcal/mol):

conformer	shape	energy above the lowest (kcal/mol)
1	C1-C2-C5-N6 0°; C14-C15-N16-N17 -159°; C15-N16-N17-H33 34°	0.00
2	C1-C2-C5-N6 0°; C14-C15-N16-N17 -158°; C15-N16-N17-H33 35°	0.18
3	C1-C2-C5-N6 120°; C14-C15-N16-N17 161°; C15-N16-N17-H33 -92°	0.84
4	C1-C2-C5-N6 120°; C14-C15-N16-N17 -24°; C15-N16-N17-H33 -92°	1.30
5	C1-C2-C5-N6 -177°; C14-C15-N16-N17 -159°; C15-N16-N17-H33 35°	1.37